# Computed bond dissociation enthalpy by substituent (isolated molecules, 298.15 K, ±2 kJ/mol)

substituent,molecule,product,bond dissociation enthalpy (kJ/mol)
amino,Nc1ccc(O)[nH]1,NC1=CC=C(O)[N]1 + [H],280.1
vinyl,C=Cc1ccc(O)[nH]1,C=CC1=CC=C(O)[N]1 + [H],317.2
allyl,C=CCc1ccc(O)[nH]1,C=CCC1=CC=C(O)[N]1 + [H],329.0
H,Oc1ccc[nH]1,OC1=CC=C[N]1 + [H],335.8
trifluoromethyl,Oc1ccc(C(F)(F)F)[nH]1,OC1=CC=C(C(F)(F)F)[N]1 + [H],343.7
difluoromethyl,Oc1ccc(C(F)F)[nH]1,OC1=CC=C(C(F)F)[N]1 + [H],352.0
acetyl,CC(=O)c1ccc(O)[nH]1,CC(=O)C1=CC=C(O)[N]1 + [H],353.1
nitro,O=[N+]([O-])c1ccc(O)[nH]1,O=[N+]([O-])C1=CC=C(O)[N]1 + [H],356.0
formyl,O=Cc1ccc(O)[nH]1,O=CC1=CC=C(O)[N]1 + [H],356.2
methoxycarbonyl,COC(=O)c1ccc(O)[nH]1,COC(=O)C1=CC=C(O)[N]1 + [H],359.4

substituent,molecule,product,bond dissociation enthalpy (kJ/mol)
dimethylamino,CN(C)CC(=O)OCC#N,CN(C)C[C]=O + N#CC[O],410.6
mercapto,N#CCOC(=O)CS,N#CC[O] + O=[C]CS,413.7
methoxy,COCC(=O)OCC#N,COC[C]=O + N#CC[O],414.7
ethynyl,C#CCC(=O)OCC#N,C#CC[C]=O + N#CC[O],416.7
methylthio,CSCC(=O)OCC#N,CSC[C]=O + N#CC[O],417.0
formyl,N#CCOC(=O)CC=O,N#CC[O] + O=[C]CC=O,418.7
acetyl,CC(=O)CC(=O)OCC#N,CC(=O)C[C]=O + N#CC[O],418.8
vinyl,C=CCC(=O)OCC#N,C=CC[C]=O + N#CC[O],419.0
H,CC(=O)OCC#N,C[C]=O + N#CC[O],419.5
phenyl,N#CCOC(=O)Cc1ccccc1,N#CC[O] + O=[C]Cc1ccccc1,419.5
cyclopropyl,N#CCOC(=O)CC1CC1,N#CC[O] + O=[C]CC1CC1,420.0
isopropyl,CC(C)CC(=O)OCC#N,CC(C)C[C]=O + N#CC[O],420.2
methyl,CCC(=O)OCC#N,CC[C]=O + N#CC[O],420.3
carbamoyl,N#CCOC(=O)CC(N)=O,N#CC[O] + NC(=O)C[C]=O,421.2
hydroxy,N#CCOC(=O)CO,N#CC[O] + O=[C]CO,421.5
aminomethyl,N#CCOC(=O)CCN,N#CC[O] + NCC[C]=O,422.6
benzyl,N#CCOC(=O)CCc1ccccc1,N#CC[O] + O=[C]CCc1ccccc1,422.6
methoxymethyl,COCCC(=O)OCC#N,COCC[C]=O + N#CC[O],422.8
hydroxymethyl,N#CCOC(=O)CCO,N#CC[O] + O=[C]CCO,422.9
methylsulfonyl,CS(=O)(=O)CC(=O)OCC#N,CS(=O)(=O)C[C]=O + N#CC[O],423.4

substituent,molecule,product,bond dissociation enthalpy (kJ/mol)
trimethylsilyl,C=C(C)C(CO)C[Si](C)(C)C,C=C(C)[CH]C[Si](C)(C)C + [CH2]O,299.6
hydroxymethyl,C=C(C)C(CO)CCO,C=C(C)[CH]CCO + [CH2]O,303.7
H,C=C(C)C(C)CO,C=C(C)[CH]C + [CH2]O,307.4
methoxymethyl,C=C(C)C(CO)CCOC,C=C(C)[CH]CCOC + [CH2]O,308.1
ethyl,C=C(C)C(CO)CCC,C=C(C)[CH]CCC + [CH2]O,308.8
cyanomethyl,C=C(C)C(CO)CCC#N,C=C(C)[CH]CCC#N + [CH2]O,309.3